**Calculated effects of one substituent (isolated molecules, 298.15 K, machine-learned potential, ±0.02 eV)**

Bond dissociation enthalpy

substituent,molecule,product,bond dissociation enthalpy (eV)
tert-butyl,CC(=O)COCC(C)(C)C,CC(=O)[CH]OCC(C)(C)C + [H],3.641
aminomethyl,CC(=O)COCCN,CC(=O)[CH]OCCN + [H],3.649
H,COCC(C)=O,CO[CH]C(C)=O + [H],3.650
methoxycarbonyl,COC(=O)COCC(C)=O,COC(=O)CO[CH]C(C)=O + [H],3.664
mercapto,CC(=O)COCS,CC(=O)[CH]OCS + [H],3.664
propynyl,CC#CCOCC(C)=O,CC#CCO[CH]C(C)=O + [H],3.681
methoxy,COCOCC(C)=O,COCO[CH]C(C)=O + [H],3.686
methylthio,CSCOCC(C)=O,CSCO[CH]C(C)=O + [H],3.695
carbamoyl,CC(=O)COCC(N)=O,CC(=O)[CH]OCC(N)=O + [H],3.724
fluoro,CC(=O)COCF,CC(=O)[CH]OCF + [H],3.773
acetoxy,CC(=O)COCOC(C)=O,CC(=O)[CH]OCOC(C)=O + [H],3.779
bromo,CC(=O)COCBr,CC(=O)[CH]OCBr + [H],3.788

substituent,molecule,product,bond dissociation enthalpy (eV)
isopropenyl,C=C(C)C(N)COC(C)=O,C=C(C)[CH]N + [CH2]OC(C)=O,3.039
4-methylphenyl,CC(=O)OCC(N)c1ccc(C)cc1,[CH2]OC(C)=O + Cc1ccc([CH]N)cc1,3.137
4-methoxyphenyl,COc1ccc(C(N)COC(C)=O)cc1,COc1ccc([CH]N)cc1 + [CH2]OC(C)=O,3.167
fluoromethyl,CC(=O)OCC(N)CF,[CH2]OC(C)=O + N[CH]CF,3.532
H,CC(=O)OCCN,[CH2]OC(C)=O + [CH2]N,3.591
methoxymethyl,COCC(N)COC(C)=O,COC[CH]N + [CH2]OC(C)=O,3.594
allyl,C=CCC(N)COC(C)=O,C=CC[CH]N + [CH2]OC(C)=O,3.599
methyl,CC(=O)OCC(C)N,[CH2]OC(C)=O + C[CH]N,3.619
hydroxymethyl,CC(=O)OCC(N)CO,[CH2]OC(C)=O + N[CH]CO,3.671
hydroxy,CC(=O)OCC(N)O,[CH2]OC(C)=O + N[CH]O,3.791

Hydrogenation of the C#C bond to C=C with [H][H]

substituent,molecule,product,reaction enthalpy (eV)
fluoro,CC(=O)CC#CF,CC(=O)CC=CF,-2.562
nitro,CC(=O)CC#C[N+](=O)[O-],CC(=O)CC=C[N+](=O)[O-],-2.527
mercapto,CC(=O)CC#CS,CC(=O)CC=CS,-1.859
chloromethyl,CC(=O)CC#CCCl,CC(=O)CC=CCCl,-1.841
hydroxymethyl,CC(=O)CC#CCO,CC(=O)CC=CCO,-1.818
methoxymethyl,COCC#CCC(C)=O,COCC=CCC(C)=O,-1.784
H,(2-oxopropyl)acetylene (C#CCC(C)=O),C=CCC(C)=O,-1.762
methyl,CC#CCC(C)=O,CC=CCC(C)=O,-1.686